## Calculated geometry (isolated molecules, Å, at the energy minimum)

21
C8H8ClN3O
C -0.715 -0.802 1.125
H -0.569 -4.045 2.906
C 0.311 0.687 -0.292
H -2.824 2.791 0.189
H 1.312 -1.692 -1.491
H 2.051 1.868 -0.635
N 2.458 -0.042 -1.321
C 1.527 1.043 -1.124
H 2.561 -1.588 -2.554
Cl -0.807 3.063 -1.033
C -1.841 -0.003 1.270
N 0.342 -0.471 0.363
C -1.878 1.209 0.591
H -2.671 -0.305 1.889
H 1.206 1.396 -2.103
C -0.610 -3.115 2.395
N 1.826 -1.064 -2.101
O -2.957 1.996 0.720
C -0.646 -2.060 1.812
C -0.781 1.548 -0.196
H 2.703 -0.417 -0.411
SMILES: C#Cc1cc(O)c(Cl)c(CNN)n1

25
C11H6BrN3O3S
S -0.033 -0.400 1.610
O 1.089 0.174 2.278
H 0.835 -5.195 1.051
O -1.688 2.950 -2.982
C -1.889 0.993 -1.719
C 0.128 1.867 0.022
H -0.297 -3.238 2.262
N 1.839 -2.775 -0.866
C 2.025 3.035 1.419
C -1.500 0.213 -0.646
C 0.572 -1.888 0.819
C -0.496 0.623 0.243
C 0.325 -3.122 1.387
H -1.188 3.769 -3.027
N 1.663 -3.989 -0.382
Br -2.385 -1.446 -0.493
H 0.209 3.609 -1.211
N 1.310 -1.715 -0.269
H -2.657 0.658 -2.398
O -1.196 -0.773 2.351
C 0.929 -4.170 0.723
C -0.276 2.654 -1.060
H 2.791 3.516 1.975
C 1.163 2.428 0.835
C -1.272 2.222 -1.921
SMILES: C#Cc1cc(O)cc(Br)c1S(=O)(=O)c1ccnnn1

18
C9H4BrF3O
C 2.146 0.444 -2.110
C 0.888 -0.369 -0.328
F 1.514 -0.304 -3.015
H 0.831 1.527 0.660
C -1.483 1.324 1.961
C -1.531 -0.895 0.871
C 0.325 0.588 0.492
C -0.906 0.335 1.110
O 2.146 -0.125 -0.885
H -2.374 2.911 3.315
C 0.274 -1.590 -0.558
Br -3.187 -1.286 1.672
F 3.402 0.588 -2.484
C -1.952 2.172 2.679
F 1.560 1.640 -2.113
H 0.746 -2.320 -1.197
C -0.948 -1.849 0.047
H -1.451 -2.790 -0.116
SMILES: C#Cc1cc(OC(F)(F)F)ccc1Br

25
C9H11NO3S
C 0.812 0.821 -0.739
O -0.684 -0.775 2.087
H -0.336 -0.757 -4.763
C -0.158 -0.290 0.956
C 1.938 2.699 -2.187
H -0.081 0.719 -3.787
C -0.434 -0.309 -3.777
C 0.415 0.921 0.628
S 0.615 -1.239 -2.707
O 1.951 -1.105 -3.195
N -0.144 -1.101 -0.130
C -0.647 0.135 3.190
C 1.426 1.833 -1.520
C -1.234 -0.574 4.382
H -1.221 1.027 2.930
H 0.389 0.429 3.369
H -0.456 -2.057 -0.175
H -2.260 -0.874 4.181
H -0.652 -1.460 4.624
C 0.459 -0.442 -1.173
H 2.411 3.449 -2.771
O 0.034 -2.540 -2.510
H -1.457 -0.377 -3.418
H 0.543 1.776 1.264
H -1.229 0.091 5.244
SMILES: C#Cc1cc(OCC)[nH]c1S(C)(=O)=O

41
C16H18F2N2O2Si
C 0.781 -4.634 -1.434
C -0.506 2.793 -1.742
O 0.554 -2.469 -0.529
H 0.353 3.124 -2.325
H 1.629 3.490 1.651
H -1.539 4.647 0.285
H 0.437 -4.282 -2.404
C -0.873 0.550 1.867
H -1.284 4.025 1.917
H 2.369 3.025 0.114
C 0.366 -0.195 -0.032
H 2.699 -1.394 -2.897
C 0.155 -3.823 -0.329
H -0.976 -2.835 1.671
H -1.320 3.501 -1.905
H -0.935 -3.885 -0.361
Si -0.114 2.729 0.090
H -3.070 -1.567 5.282
C -1.283 1.535 2.827
C -1.158 -0.780 2.219
O -0.319 -0.475 -2.840
C 0.837 -0.632 -2.515
C 1.509 3.514 0.566
H -0.818 1.826 -2.136
N -1.586 2.261 3.678
H 1.529 -1.571 -4.169
F 2.519 -0.684 -0.826
H -2.447 3.250 0.843
H 1.510 4.562 0.260
C -0.724 -1.822 1.405
H 0.504 -5.681 -1.325
C 0.053 -1.527 0.299
H 1.865 -4.556 -1.396
C -2.520 -1.353 4.399
C -0.154 0.888 0.694
C 1.346 -0.068 -1.172
N 1.792 -1.202 -3.274
F 1.692 1.223 -1.396
H 0.497 -4.161 0.652
C -1.896 -1.086 3.402
C -1.473 3.737 0.888
SMILES: C#Cc1cc(OCC)c(C(F)(F)C(N)=O)c([Si](C)(C)C)c1C#N

25
C12H9NO2S
C 0.103 1.179 1.225
O -0.660 -1.536 -0.535
H 1.101 -3.588 -0.029
C -3.481 4.729 0.995
C 2.688 -0.241 -0.849
H -1.369 2.677 -1.381
C -0.096 1.398 -0.109
H -4.229 5.475 1.089
C 2.886 -2.436 -0.312
C -1.081 2.376 -0.387
C 1.309 -0.309 -0.824
C 0.683 -1.528 -0.530
S -0.929 2.171 2.165
H 0.792 0.497 1.692
H 3.157 0.705 -1.087
H 3.537 -3.276 -0.108
H -2.359 -2.568 -0.273
C -1.295 -2.765 -0.219
O 0.562 0.799 -1.148
H -1.027 -3.538 -0.940
C 1.505 -2.616 -0.263
H -1.032 -3.092 0.787
C -2.628 3.881 0.879
C -1.624 2.890 0.762
N 3.488 -1.285 -0.600
SMILES: C#Cc1cc(Oc2cnccc2OC)cs1